Computed bond dissociation enthalpy by substituent (gas phase, 298.15 K, machine-learned potential, ±0.02 eV):

substituent: molecule; product; bond dissociation enthalpy (eV)
ethynyl: C#Cc1cccc(C(=O)CO)c1; C#Cc1[c]c(C(=O)CO)ccc1 + [H]; 4.915
H: O=C(CO)c1ccccc1; O=C(CO)c1[c]cccc1 + [H]; 4.859
vinyl: C=Cc1cccc(C(=O)CO)c1; C=Cc1[c]c(C(=O)CO)ccc1 + [H]; 4.836
methyl: Cc1cccc(C(=O)CO)c1; Cc1[c]c(C(=O)CO)ccc1 + [H]; 4.855
aminomethyl: NCc1cccc(C(=O)CO)c1; NCc1[c]c(C(=O)CO)ccc1 + [H]; 4.878
methylsulfonyl: CS(=O)(=O)c1cccc(C(=O)CO)c1; CS(=O)(=O)c1[c]c(C(=O)CO)ccc1 + [H]; 4.935
amino: Nc1cccc(C(=O)CO)c1; Nc1[c]c(C(=O)CO)ccc1 + [H]; 4.905
acetamido: CC(=O)Nc1cccc(C(=O)CO)c1; CC(=O)Nc1[c]c(C(=O)CO)ccc1 + [H]; 4.871
methylthio: CSc1cccc(C(=O)CO)c1; CSc1[c]c(C(=O)CO)ccc1 + [H]; 4.856
mercapto: O=C(CO)c1cccc(S)c1; O=C(CO)c1[c]c(S)ccc1 + [H]; 4.878
carboxy: O=C(O)c1cccc(C(=O)CO)c1; O=C(O)c1[c]c(C(=O)CO)ccc1 + [H]; 4.913
bromo: O=C(CO)c1cccc(Br)c1; O=C(CO)c1[c]c(Br)ccc1 + [H]; 4.915
dimethylamino: CN(C)c1cccc(C(=O)CO)c1; CN(C)c1[c]c(C(=O)CO)ccc1 + [H]; 4.821
cyano: N#Cc1cccc(C(=O)CO)c1; N#Cc1[c]c(C(=O)CO)ccc1 + [H]; 4.939
acetoxy: CC(=O)Oc1cccc(C(=O)CO)c1; CC(=O)Oc1[c]c(C(=O)CO)ccc1 + [H]; 4.874
carbamoyl: NC(=O)c1cccc(C(=O)CO)c1; NC(=O)c1[c]c(C(=O)CO)ccc1 + [H]; 4.806
hydroxymethyl: O=C(CO)c1cccc(CO)c1; O=C(CO)c1[c]c(CO)ccc1 + [H]; 4.896
methoxycarbonyl: COC(=O)c1cccc(C(=O)CO)c1; COC(=O)c1[c]c(C(=O)CO)ccc1 + [H]; 4.906
formyl: O=Cc1cccc(C(=O)CO)c1; O=Cc1[c]c(C(=O)CO)ccc1 + [H]; 4.900
ethyl: CCc1cccc(C(=O)CO)c1; CCc1[c]c(C(=O)CO)ccc1 + [H]; 4.855
trifluoromethyl: O=C(CO)c1cccc(C(F)(F)F)c1; O=C(CO)c1[c]c(C(F)(F)F)ccc1 + [H]; 4.923
hydroxy: O=C(CO)c1cccc(O)c1; O=C(CO)c1[c]c(O)ccc1 + [H]; 4.924
benzyl: O=C(CO)c1cccc(Cc2ccccc2)c1; O=C(CO)c1[c]c(Cc2ccccc2)ccc1 + [H]; 4.872
methoxy: COc1cccc(C(=O)CO)c1; COc1[c]c(C(=O)CO)ccc1 + [H]; 4.891
acetyl: CC(=O)c1cccc(C(=O)CO)c1; CC(=O)c1[c]c(C(=O)CO)ccc1 + [H]; 4.835
tert-butyl: CC(C)(C)c1cccc(C(=O)CO)c1; CC(C)(C)c1[c]c(C(=O)CO)ccc1 + [H]; 4.799
phenyl: O=C(CO)c1cccc(-c2ccccc2)c1; O=C(CO)c1[c]c(-c2ccccc2)ccc1 + [H]; 4.853
cyclopropyl: O=C(CO)c1cccc(C2CC2)c1; O=C(CO)c1[c]c(C2CC2)ccc1 + [H]; 4.842
isopropyl: CC(C)c1cccc(C(=O)CO)c1; CC(C)c1[c]c(C(=O)CO)ccc1 + [H]; 4.827
nitro: O=C(CO)c1cccc([N+](=O)[O-])c1; O=C(CO)c1[c]c([N+](=O)[O-])ccc1 + [H]; 4.986
fluoro: O=C(CO)c1cccc(F)c1; O=C(CO)c1[c]c(F)ccc1 + [H]; 4.981
chloro: O=C(CO)c1cccc(Cl)c1; O=C(CO)c1[c]c(Cl)ccc1 + [H]; 4.936